Proton affinities (calculated, isolated molecules, 298.15 K, ±2 kJ/mol):

**C=CCOC(C=C)C(=O)OC**

ion formed: atom, proton affinity (kJ/mol)
- C=CCOC(C=C)C(=[OH+])OC: O, 867
- C=CC[OH+]C(C=C)C(=O)OC: O, 860
- C=CCOC(C=C)C(=O)[OH+]C: O, 786

**C=CCOC(C=C)C(C)C**

- C=CC[OH+]C(C=C)C(C)C: O, 849

**C=CCOC(C=C)C(F)F**

- C=CC[OH+]C(C=C)C(F)F: O, 809

**C=CCOC(C=C)C(N)=O**

- C=CCOC(C=C)C(N)=[OH+]: O, 895
- C=CC[OH+]C(C=C)C(N)=O: O, 872